## Conformers (computed, gas phase, atoms numbered as in the SMILES, hydrogens last, ±0.1 kcal/mol)

### CC(C)/C=C\[N+](=O)[O-]

| conformer | shape | ΔE (kcal/mol) |
| --- | --- | --- |
| 1 | C1-C2-C4-C5 -143°; C4-C5-N6-O7 160° | 0.00 |
| 2 | C1-C2-C4-C5 81°; C4-C5-N6-O7 -31° | 3.63 |

### O=[N+]([O-])[C@@H]1C[N@@]1[C@@H]1CO1

| conformer | shape | ΔE (kcal/mol) |
| --- | --- | --- |
| 1 | O1-N2-C4-C5 -159°; C5-N6-C7-C8 120° | 0.00 |
| 2 | O1-N2-C4-C5 -151°; C5-N6-C7-C8 14° | 4.59 |

### O=[N+]([O-])[C@@H]1C[N@@]1[C@H]1CO1

| conformer | shape | ΔE (kcal/mol) |
| --- | --- | --- |
| 1 | O1-N2-C4-C5 -152°; C5-N6-C7-C8 -54° | 0.00 |
| 2 | O1-N2-C4-C5 29°; C5-N6-C7-C8 52° | 4.78 |